Bonds broken and formed (calculated, isolated molecules, 298.15 K, bond dissociation enthalpies in kJ/mol, from a machine-learned potential, ±2 kJ/mol)

COc1cscc1C1CC1 + CCl → C + COc1cscc1C1(Cl)CC1; broken H-C in COc1cscc1C1CC1 411, C-Cl in CCl 350; formed H-C in C 438, C-Cl in COc1cscc1C1(Cl)CC1 341; ΔH 761 - 779 = -18 kJ/mol

COc1cscc1N + ClCl → NCl + COc1cscc1Cl; broken N-C in COc1cscc1N 445, Cl-Cl in ClCl 242; formed N-Cl in NCl 256, C-Cl in COc1cscc1Cl 411; ΔH 687 - 667 = 20 kJ/mol

COc1cscc1NC(C)=O + F → CF + COc1cscc1NC=O; broken C-C in COc1cscc1NC(C)=O 372, F-H in F 570; formed C-F in CF 461, C-H in COc1cscc1NC=O 397; ΔH 942 - 858 = 84 kJ/mol

COc1cscc1OC + C → CC + COc1cscc1O; broken C-O in COc1cscc1OC 249, C-H in C 438; formed C-C in CC 377, O-H in COc1cscc1O 350; ΔH 687 - 727 = -40 kJ/mol